# Deprotonation enthalpies (calculated, isolated molecules, 298.15 K, from a machine-learned potential, ±2 kJ/mol)

## CC(=O)Oc1c[nH]c(-c2ccccc2)n1

ion formed                         atom  deprotonation enthalpy (kJ/mol)
CC(=O)Oc1c[n-]c(-c2ccccc2)n1       N     1398
[CH2-]C(=O)Oc1c[nH]c(-c2ccccc2)n1  C     1522

## CC(=O)Oc1c[nH]c(C#N)n1

ion formed                   atom  deprotonation enthalpy (kJ/mol)
CC(=O)Oc1c[n-]c(C#N)n1       N     1350
[CH2-]C(=O)Oc1c[nH]c(C#N)n1  C     1489

## CC(=O)Oc1c[nH]c(C(C)(C)C)n1

ion formed                        atom  deprotonation enthalpy (kJ/mol)
CC(=O)Oc1c[n-]c(C(C)(C)C)n1       N     1423
[CH2-]C(=O)Oc1c[nH]c(C(C)(C)C)n1  C     1537